Calculated positions (Å) and forces (eV/Å, ±0.009), a distorted molecule. Atoms in the order of the SMILES, hydrogens last

**CC(=O)CC(=O)CCC(=O)CC(C)=O**

Energy above the relaxed shape: 2.409 eV

atom  x (Å)   y (Å)   z (Å)   Fx (eV/Å)  Fy (eV/Å)  Fz (eV/Å)
C1    -3.041  -2.418  1.096   -2.675     0.085      9.264
C2    -3.442  -1.016  1.611   4.105      -0.369     -3.383
O3    -4.549  -0.668  1.765   -2.639     0.744      1.136
C4    -2.238  0.008   1.567   -2.973     1.914      1.199
C5    -1.780  0.449   0.192   -0.054     1.013      5.869
O6    -2.230  -0.116  -0.695  -1.823     -2.724     -6.323
C7    -0.899  1.613   0.148   2.229      0.762      -0.457
C8    0.038   1.484   -1.035  3.525      -1.760     2.970
C9    0.991   0.164   -0.811  -1.323     4.968      -3.092
O10   0.874   -0.458  0.154   -0.124     -3.276     3.877
C11   2.091   0.047   -1.829  0.914      -4.489     2.273
C12   3.290   0.733   -1.253  0.162      0.122      -0.182
C13   4.220   -0.058  -0.363  -2.369     -2.656     -0.327
O14   3.438   1.894   -1.522  0.579      0.983      0.146
H15   -3.922  -3.042  1.250   0.130      -0.139     -1.100
H16   -2.385  -2.769  2.025   -0.784     0.407      -1.851
H17   -2.472  -2.426  0.318   2.935      -0.132     -4.986
H18   -2.608  0.939   2.116   0.545      -1.062     -0.540
H19   -1.427  -0.357  2.085   1.945      -0.853     1.285
H20   -0.263  1.668   1.058   -0.726     0.096      -0.408
H21   -1.492  2.509   0.042   -0.273     0.297      0.216
H22   -0.350  1.257   -1.930  -2.010     -0.131     -3.298
H23   0.837   2.214   -1.125  -0.422     0.684      -0.057
H24   1.779   0.371   -2.754  -0.322     0.973      -1.969
H25   2.356   -1.088  -1.836  -0.601     1.777      -0.356
H26   4.687   -0.865  -0.983  -0.261     0.686      0.525
H27   3.596   -0.613  0.437   0.923      0.886      -1.212
H28   4.931   0.545   0.083   1.386      1.194      0.779